# Calculated conformers (isolated molecules, atoms numbered as in the SMILES, hydrogens last, ±0.004 eV)

## CC(=O)[C@H]1CSC[C@@H](C(N)=O)C1

conformer,shape,energy above the lowest (eV)
1,C1-C2-C4-C5 155°; C7-C8-C9-N10 -106°; C8-C9-N10-H22 174°; C2 on C4 equatorial; C9 on C8 equatorial,0.000
2,C1-C2-C4-C5 153°; C7-C8-C9-N10 -113°; C8-C9-N10-H22 5°; C2 on C4 equatorial; C9 on C8 equatorial,0.000
3,C1-C2-C4-C5 88°; C7-C8-C9-N10 -138°; C8-C9-N10-H22 3°; C2 on C4 equatorial; C9 on C8 equatorial,0.014
4,C1-C2-C4-C5 83°; C7-C8-C9-N10 125°; C8-C9-N10-H22 -178°; C2 on C4 equatorial; C9 on C8 equatorial,0.019
5,C1-C2-C4-C5 -83°; C7-C8-C9-N10 63°; C8-C9-N10-H22 -175°; C2 on C4 equatorial; C9 on C8 equatorial,0.149

## CC(=O)[C@H]1CSCC[C@H](CCCc2cnns2)C1

conformer,shape,energy above the lowest (eV)
1,C1-C2-C4-C5 147°; C8-C9-C10-C11 168°; C9-C10-C11-C12 -70°; C10-C11-C12-C13 173°; C11-C12-C13-C14 -108°,0.000
2,C1-C2-C4-C5 145°; C8-C9-C10-C11 164°; C9-C10-C11-C12 -62°; C10-C11-C12-C13 -54°; C11-C12-C13-C14 -78°,0.049
3,C1-C2-C4-C5 27°; C8-C9-C10-C11 159°; C9-C10-C11-C12 171°; C10-C11-C12-C13 -66°; C11-C12-C13-C14 -61°,0.138
4,C1-C2-C4-C5 145°; C8-C9-C10-C11 59°; C9-C10-C11-C12 54°; C10-C11-C12-C13 173°; C11-C12-C13-C14 66°,0.152
5,C1-C2-C4-C5 157°; C8-C9-C10-C11 162°; C9-C10-C11-C12 -57°; C10-C11-C12-C13 -50°; C11-C12-C13-C14 112°,0.169

## CC(=O)[C@H]1CSCC[C@@H](CCCc2cnns2)C1

conformer,shape,energy above the lowest (eV)
1,C1-C2-C4-C5 49°; C8-C9-C10-C11 -174°; C9-C10-C11-C12 60°; C10-C11-C12-C13 -88°; C11-C12-C13-C14 -54°,0.000
2,C1-C2-C4-C5 -179°; C8-C9-C10-C11 62°; C9-C10-C11-C12 178°; C10-C11-C12-C13 62°; C11-C12-C13-C14 -119°,0.012
3,C1-C2-C4-C5 180°; C8-C9-C10-C11 -66°; C9-C10-C11-C12 -175°; C10-C11-C12-C13 62°; C11-C12-C13-C14 -113°,0.014
4,C1-C2-C4-C5 -38°; C8-C9-C10-C11 -164°; C9-C10-C11-C12 -177°; C10-C11-C12-C13 -61°; C11-C12-C13-C14 113°,0.016
5,C1-C2-C4-C5 -178°; C8-C9-C10-C11 -66°; C9-C10-C11-C12 -176°; C10-C11-C12-C13 -63°; C11-C12-C13-C14 119°,0.021

## CC(=O)C1CSCSC1

conformer,shape,energy above the lowest (eV)
1,C1-C2-C4-C5 -31°; C2 on C4 axial,0.000
2,C1-C2-C4-C5 -48°,0.124
3,C1-C2-C4-C5 -87°,0.137
4,C1-C2-C4-C5 -90°,0.173

## CC(=O)[C@H]1Cc2cccc([C@H](O)c3c[nH]c4ccc(C)cc34)c2N1

conformer,shape,energy above the lowest (eV)
1,C1-C2-C4-C5 -164°; C9-C10-C11-O12 -110°; C10-C11-O12-H35 -49°; C10-C11-C13-C14 148°,0.000
2,C1-C2-C4-C5 -76°; C9-C10-C11-O12 -113°; C10-C11-O12-H35 -46°; C10-C11-C13-C14 135°,0.001
3,C1-C2-C4-C5 60°; C9-C10-C11-O12 -119°; C10-C11-O12-H35 -55°; C10-C11-C13-C14 -12°,0.003
4,C1-C2-C4-C5 -84°; C9-C10-C11-O12 0°; C10-C11-O12-H35 -162°; C10-C11-C13-C14 -136°,0.079
5,C1-C2-C4-C5 -82°; C9-C10-C11-O12 1°; C10-C11-O12-H35 -162°; C10-C11-C13-C14 -137°,0.080

## CC(=O)[C@H]1Cc2cccc([C@@H](O)c3c[nH]c4ccc(C)cc34)c2N1

conformer,shape,energy above the lowest (eV)
1,C1-C2-C4-C5 60°; C9-C10-C11-O12 -9°; C10-C11-O12-H35 95°; C10-C11-C13-C14 -16°,0.000
2,C1-C2-C4-C5 -78°; C9-C10-C11-O12 -2°; C10-C11-O12-H35 165°; C10-C11-C13-C14 129°,0.018
3,C1-C2-C4-C5 51°; C9-C10-C11-O12 -5°; C10-C11-O12-H35 160°; C10-C11-C13-C14 129°,0.034